Enthalpies of isomers (computed, gas phase, 298.15 K, ±1 kJ/mol)

**C5H5F2NO2**

isomer,ΔH relative to the lowest isomer listed (kJ/mol)
O=C1NC(=O)[C@H](CF)[C@H]1F,0.0
O=C1NC(=O)[C@@H](CF)[C@H]1F,6.7

**C9H13NOSi**

isomer,ΔH relative to the lowest isomer listed (kJ/mol)
C=C[C@H]([SiH3])N/C=C\c1ccco1,0.0
C=C[C@H]([SiH3])N/C=C/c1ccco1,7.3

**C12H15N5O2S**

isomer,ΔH relative to the lowest isomer listed (kJ/mol)
Cc1nccc(C#C[C@H]2[C@H](CNN)CS[C@@H]2[N+](=O)[O-])n1,0.0
Cc1nccc(C#C[C@H]2[C@H](CNN)CS[C@H]2[N+](=O)[O-])n1,1.3
Cc1nccc(C#C[C@H]2[C@@H](CNN)CS[C@@H]2[N+](=O)[O-])n1,2.4
Cc1nccc(C#C[C@H]2[C@@H](CNN)CS[C@H]2[N+](=O)[O-])n1,12.2

**C8H12F3NO2**

isomer,ΔH relative to the lowest isomer listed (kJ/mol)
C[C@H]1C[C@@H](C(F)(F)F)C[C@@H](C(N)=O)O1,0.0
C[C@H]1C[C@@H](C(F)(F)F)C[C@H](C(N)=O)O1,5.6
C[C@H]1C[C@H](C(F)(F)F)C[C@@H](C(N)=O)O1,9.2
C[C@H]1C[C@H](C(F)(F)F)C[C@H](C(N)=O)O1,11.6